Bond strengths of Fc1ccc(C=CCl)cc1, computed (gas phase, 298.15 K, ±0.02 eV)

bond	radicals formed	bond dissociation enthalpy (eV)
C-Cl	[CH]=Cc1ccc(F)cc1 + chlorine atom, [Cl]	4.088
C-H	Fc1ccc([C]=CCl)cc1 + hydrogen atom, [H]	4.500
C-H	Fc1ccc(C=[C]Cl)cc1 + hydrogen atom, [H]	4.698
C-H	Fc1c[c]c(C=CCl)cc1 + hydrogen atom, [H]	4.859
C-H	Fc1[c]cc(C=CCl)cc1 + hydrogen atom, [H]	4.997
C-C	Fc1cc[c]cc1 + [CH]=CCl	5.091
C-F	fluorine atom, [F] + ClC=Cc1cc[c]cc1	5.488